# Bonds broken and formed, calculated (gas phase, 298.15 K, bond dissociation enthalpies in kJ/mol, from a machine-learned potential, ±3 kJ/mol)

C#Cc1ncncc1C(=O)Nc1cocn1 + N → Nc1cocn1 + C#Cc1ncncc1C(N)=O: ΔH 20.0 kJ/mol
  broken: C-N in C#Cc1ncncc1C(=O)Nc1cocn1 505.4, N-H in N 448.6
  formed: C-N in Nc1cocn1 460.5, N-H in C#Cc1ncncc1C(N)=O 473.5